# Reaction energies, computed (gas phase, 298.15 K, machine-learned potential, ±0.6 kcal/mol)

reaction                                                                            heat of reaction (kcal/mol)
O=Cc1cnccn1 + hydrogen cyanide (C#N) → N#CC(O)c1cnccn1                              -11.7
O=Cc1cnccn1 + water (O) → OC(O)c1cnccn1                                             -6.5
O=Cc1cnccn1 + hydrogen ([H][H]) → OCc1cnccn1                                        -18.2
CS(=O)(=O)C1CCO1 + chlorine (ClCl) → CS(=O)(=O)C1OCC1Cl + hydrogen chloride (Cl)    -27.1
CS(=O)(=O)C1CCO1 + chlorine (ClCl) → CS(=O)(=O)C1(Cl)CCO1 + hydrogen chloride (Cl)  -30.7